## Geometry, computed (gas phase, Å, at the energy minimum)

43
C13H20N8OS
H -1.043 0.301 4.648
H 0.965 -3.198 -4.100
H -1.053 -3.295 -1.560
H -0.632 0.418 -3.062
O -0.089 3.021 1.322
C 2.640 -1.912 -3.445
H -2.648 -0.828 3.626
H 0.558 -0.162 4.094
N -0.320 -2.633 -1.391
H 2.257 -1.218 -4.193
H -1.337 0.428 0.565
H -2.412 -1.739 1.264
C -0.990 -0.341 2.579
H -1.843 3.446 0.305
H 3.577 -2.316 -3.821
C 0.671 -1.037 -0.364
N -2.444 -0.376 2.744
N 0.731 2.817 -1.757
H -1.790 2.202 2.138
C -0.760 3.464 0.158
S 1.016 0.260 0.754
H -0.425 2.538 4.098
N -1.155 1.660 -1.519
C -0.727 1.970 2.020
H 2.999 -0.082 -2.273
N -0.444 -1.775 -0.339
N 0.729 1.890 -2.678
C -0.413 2.657 -1.050
C -0.357 0.349 3.802
H 2.038 -3.973 -2.938
C 1.575 -3.023 -3.215
H -3.444 -0.513 1.038
C -0.651 0.566 1.396
H -0.585 -1.347 2.417
H 1.006 1.962 3.253
C 0.835 -2.438 -2.057
H -0.436 4.489 -0.006
C 1.504 -1.421 -1.436
N -0.399 1.227 -2.510
N -3.100 -1.158 1.736
C -0.065 1.802 3.383
C 2.813 -1.142 -2.105
H 3.648 -1.538 -1.524
SMILES: NN[C@@H]1CC[C@@H](OCc2nn[nH]n2)[C@H]1Sc1n[nH]c2c1CCC2

43
C13H20N8OS
N 2.088 1.553 -1.219
C -0.166 -0.165 4.152
N -0.635 -2.267 -2.004
H -0.848 1.901 -2.883
H -2.738 1.496 2.769
C 2.362 0.572 -0.324
O 1.223 0.787 1.784
C -1.370 0.062 3.218
H -0.464 -0.628 5.090
S -1.521 0.537 0.459
N -0.823 -1.810 -0.735
N -1.901 1.414 3.329
C 2.483 0.799 1.145
C -1.375 0.994 -3.177
H -1.213 -1.455 1.679
C -1.145 -0.150 -2.241
C -0.827 -1.293 -2.917
C 0.841 -1.005 3.359
H 1.069 -1.187 1.170
H 0.052 -1.576 -4.896
C -0.861 -0.434 1.824
H 3.149 0.047 1.574
C -1.141 -0.521 -0.879
H -0.366 2.205 2.256
C -0.812 -1.131 -4.401
H -2.436 1.237 -3.260
N 2.011 0.975 -2.388
N 2.466 -0.619 -0.904
H -1.366 0.767 -5.380
C -0.811 0.422 -4.510
N -1.045 2.491 2.955
H -0.397 -3.231 -2.133
H 0.590 -2.066 3.407
H -2.204 -0.580 3.506
C 0.659 -0.515 1.925
H 2.206 -0.991 -2.900
H 0.277 0.802 4.384
H -1.706 -1.570 -4.850
H 2.904 1.787 1.314
H -0.533 2.775 3.778
H 1.867 -0.885 3.704
N 2.241 -0.305 -2.166
H 0.218 0.762 -4.615
SMILES: NN[C@@H]1CC[C@H](OCc2nn[nH]n2)[C@@H]1Sc1n[nH]c2c1CCC2

43
C13H20N8OS
S 0.550 1.417 1.832
N -1.569 -0.202 4.272
H 2.306 -0.977 -4.068
C 0.683 -1.279 0.920
H 0.031 1.694 -4.074
H 0.530 -0.631 2.936
O 2.069 -1.451 1.153
H -1.206 -2.510 3.003
N 2.612 -1.004 -3.110
H -2.287 0.931 2.758
H -1.798 -0.318 1.007
C 0.537 1.519 -1.923
C -1.357 -2.188 1.973
H 0.526 0.434 -2.059
H -0.981 0.601 4.473
C -0.561 1.932 0.578
C -0.100 2.243 -3.143
H -1.965 3.424 -3.229
H 0.528 -0.853 -0.078
N 3.687 -0.503 -1.387
C 2.838 -1.533 -1.146
C -1.376 -0.663 1.956
C -0.151 -2.573 1.091
N -2.350 2.732 -0.277
C 0.120 -0.337 1.967
C -1.602 2.484 -2.816
H 2.208 -3.180 0.011
N -2.188 -0.053 2.989
H 3.716 -2.420 0.557
H -3.260 3.153 -0.267
N -1.760 2.438 0.903
H -2.308 -0.221 4.959
C 2.718 -2.227 0.172
C -0.392 1.923 -0.822
H -2.233 1.682 -3.207
H -0.465 -2.964 0.124
H -2.296 -2.609 1.621
N 3.530 -0.179 -2.642
H 1.571 1.817 -1.763
N 2.143 -1.869 -2.227
C -1.552 2.444 -1.325
H 0.385 3.211 -3.261
H 0.467 -3.332 1.571
SMILES: NN[C@@H]1CC[C@H](OCc2nn[nH]n2)[C@H]1Sc1n[nH]c2c1CCC2